## Computed isomers (isolated molecules, 298.15 K)

### C9H16N2O2 (±0.6 kcal/mol)

| isomer | ΔH relative to the lowest isomer listed (kcal/mol) |
| --- | --- |
| CC(=O)NC1CCN(C(C)=O)CC1 | 0.0 |
| CC(=O)N[C@H]1CCC[C@H](C(C)=O)N1 | 7.0 |
| CC(=O)NCC(=O)/N=C/C(C)(C)C | 12.6 |
| CC(=O)NCNC(=O)CC1CCC1 | 14.6 |
| CN(CC1CCC1)C(=O)CC(N)=O | 20.6 |
| CC(=O)NCN(C)C(=O)CC1CC1 | 24.8 |
| CC(=O)NCC(=O)N(C)CC1CC1 | 26.0 |
| C[C@H](CN(C)C)OC(=O)CCC#N | 28.4 |
| CC(=O)NCOC(=N)CC1CCC1 | 31.1 |
| CC(=O)NN1CCC(C(C)=O)CC1 | 31.6 |
| CO/C(CNC(C)=O)=N/CC1CC1 | 46.0 |
| CN(C)CC(=O)O/N=C/C1CCC1 | 87.2 |

### C6H10O3Si (±0.2 kcal/mol)

| isomer | ΔH relative to the lowest isomer listed (kcal/mol) |
| --- | --- |
| CC(=O)[C@H]1C(=O)OC[C@H]1[SiH3] | 0.0 |
| CC(=O)[C@H]1C(=O)OC[C@@H]1[SiH3] | 0.1 |

### C16H14F2 (±0.3 kcal/mol)

| isomer | ΔH relative to the lowest isomer listed (kcal/mol) |
| --- | --- |
| FC(F)/C=C/c1cccc(Cc2ccccc2)c1 | 0.0 |
| FC(F)/C=C\c1cccc(Cc2ccccc2)c1 | 1.3 |